Tautomeric equilibria, computed (gas phase, 298.15 K, ±0.03 eV)

tautomer A,tautomer B,ΔH (A to B) (eV),ΔG (A to B) (eV)
COC(=O)C1C(=O)NC(=O)C1CN,COC(O)=C1C(O)=NC(=O)C1CN,1.207,1.257
COC(=O)C1C(=O)NC(=O)C1CN,COC(O)=C1C(O)=NC(O)=C1CN,1.622,1.670
COC(=O)C1C(=O)NC(=O)C1CN,COC(=O)C1C(O)=NC(=O)C1CN,0.726,0.729
COC(=O)C1C(=O)NC(=O)C1CN,COC(=O)C1C(O)=NC(O)=C1CN,1.419,1.430
COC(=O)C1C(=O)NC(=O)C1c1ccc(C)cc1,COC(O)=C1C(=O)N=C(O)C1c1ccc(C)cc1,1.057,1.093
COC(=O)C1C(=O)NC(=O)C1c1ccc(C)cc1,COC(=O)c1c(O)[nH]c(O)c1-c1ccc(C)cc1,0.819,0.835
COC(=O)C1C(=O)NC(=O)C1c1ccc(C)cc1,COC(O)=C1C(=O)NC(=O)C1c1ccc(C)cc1,0.387,0.416
COC(=O)C1C(=O)NC(=O)C1c1ccc(C)cc1,COC(=O)C1C(=O)NC(O)=C1c1ccc(C)cc1,0.839,0.822
COC(=O)C1CC(=O)NC1=O,COC(O)=C1CC(O)=NC1=O,1.064,1.104
COC(=O)C1CC(=O)NC1=O,COC(O)=C1CC(=O)N=C1O,1.401,1.413
COC(=O)C1CC(=O)NC1=O,COC(O)=C1C=C(O)N=C1O,1.922,1.936
COC(=O)C1CC(=O)NC1=O,COC(=O)C1CC(O)=NC1=O,0.651,0.657
COC1C(=O)NC(=O)C1N,COC1=C(N)C(O)NC1=O,0.570,0.560
COC1C(=O)NC(=O)C1N,COC1=C(O)NC(O)C1=N,1.542,1.529
COC1C(=O)NC(=O)C1N,COC1C(O)=NC(O)=C1N,1.450,1.433
COC1C(=O)NC(=O)C1N,COC1C(=O)N=C(O)C1N,0.740,0.757
COC1C(=O)NC(=O)C1N(C)C,COC1=C(O)NC(=O)C1N(C)C,0.986,0.960
COC1C(=O)NC(=O)C1N(C)C,COc1c(O)[nH]c(O)c1N(C)C,1.537,1.456
COC1C(=O)NC(=O)C1N(C)C,COC1C(O)=NC(O)=C1N(C)C,1.418,1.404
COC1C(=O)NC(=O)C1N(C)C,COC1C(O)=NC(=O)C1N(C)C,0.690,0.687
COC1C(=O)NC(=O)C1OC(F)(F)F,COC1C(O)=NC(O)=C1OC(F)(F)F,1.518,1.498
COC1C(=O)NC(=O)C1OC(F)(F)F,COC1C(=O)NC(O)=C1OC(F)(F)F,1.004,0.987
COC1C(=O)NC(=O)C1OC(F)(F)F,COC1=C(O)N=C(O)C1OC(F)(F)F,1.514,1.480
COC1C(=O)NC(=O)C1OC(F)(F)F,COc1c(O)[nH]c(O)c1OC(F)(F)F,1.539,1.471
COC1C(=O)NC(=O)C1c1ccc(C)cc1,COC1C(=O)N=C(O)C1c1ccc(C)cc1,0.697,0.698
COC1C(=O)NC(=O)C1c1ccc(C)cc1,COC1C(O)=NC(O)=C1c1ccc(C)cc1,1.222,1.222
COC1C(=O)NC(=O)C1c1ccc(C)cc1,COC1C(O)=NC(=O)C1c1ccc(C)cc1,0.724,0.725
COC1C(=O)NC(=O)C1c1ccc(C)cc1,COc1c(O)[nH]c(O)c1-c1ccc(C)cc1,1.399,1.351
COCC1C(=O)NC(=O)C1C1CCC1,COCC1C(=O)NC(O)=C1C1CCC1,1.052,1.032
COCC1C(=O)NC(=O)C1C1CCC1,COCc1c(O)[nH]c(O)c1C1CCC1,1.554,1.528
COCC1C(=O)NC(=O)C1C1CCC1,COCC1C(O)=NC(=O)C1C1CCC1,0.738,0.741
COCC1C(=O)NC(=O)C1C1CCC1,COCC1C(O)=NC(O)=C1C1CCC1,1.499,1.512
COCC1C(=O)NC(=O)C1CC#N,COCC1C(=O)N=C(O)C1CC#N,0.741,0.741
COCC1C(=O)NC(=O)C1CC#N,COCC1C(=O)NC(O)=C1CC#N,0.944,0.932
COCC1C(=O)NC(=O)C1CC#N,COCC1C(O)=NC(O)=C1CC#N,1.399,1.396
COCC1C(=O)NC(=O)C1CC#N,COCC1=C(O)N=C(O)C1CC#N,1.445,1.429
COCC1C(=O)NC(=O)C1c1ccccc1,COCC1C(=O)N=C(O)C1c1ccccc1,0.687,0.691
COCC1C(=O)NC(=O)C1c1ccccc1,COCC1C(O)=NC(O)=C1c1ccccc1,1.187,1.206
COCC1C(=O)NC(=O)C1c1ccccc1,COCC1=C(O)N=C(O)C1c1ccccc1,1.402,1.396
COCC1C(=O)NC(=O)C1c1ccccc1,COCC1C(=O)NC(O)=C1c1ccccc1,0.855,0.842
COc1ccc(C2C(=O)NC(=O)C2C(F)F)cc1,COc1ccc(C2=C(O)N=C(O)C2C(F)F)cc1,1.267,1.261
COc1ccc(C2C(=O)NC(=O)C2C(F)F)cc1,COc1ccc(C2=C(O)NC(=O)C2C(F)F)cc1,0.839,0.822
COc1ccc(C2C(=O)NC(=O)C2C(F)F)cc1,COc1ccc(C2C(=O)N=C(O)C2C(F)F)cc1,0.737,0.740
COc1ccc(C2C(=O)NC(=O)C2C(F)F)cc1,COc1ccc(C2C(O)=NC(O)=C2C(F)F)cc1,1.350,1.345
COc1ccc(C2C(=O)NC(=O)C2CN)cc1,COc1ccc(C2C(O)=NC(=O)C2CN)cc1,0.676,0.679
COc1ccc(C2C(=O)NC(=O)C2CN)cc1,COc1ccc(C2C(=O)N=C(O)C2CN)cc1,0.695,0.723
COc1ccc(C2C(=O)NC(=O)C2CN)cc1,COc1ccc(C2=C(O)N=C(O)C2CN)cc1,1.170,1.195
COc1ccc(C2C(=O)NC(=O)C2CN)cc1,COc1ccc(C2C(O)=NC(O)=C2CN)cc1,1.368,1.373